# Isomers (calculated, isolated molecules, 298.15 K)

## C11H11NO4 (±0.011 eV)

| isomer | ΔH relative to the lowest isomer listed (eV) |
| --- | --- |
| COC(=O)[C@H]1COC(=O)[C@H]1c1ccncc1 | 0.058 |
| COC(=O)[C@H]1COC(=O)[C@@H]1c1ccncc1 | 0.000 |

## C11H12BrFO2 (±0.03 eV)

| isomer | ΔH relative to the lowest isomer listed (eV) |
| --- | --- |
| CC(=O)OCC[C@H](Br)c1ccc(F)cc1 | 0.000 |
| COC(=O)[C@H](Br)CCc1ccc(F)cc1 | 0.216 |

## C8H7F2N3O4 (±0.012 eV)

| isomer | ΔH relative to the lowest isomer listed (eV) |
| --- | --- |
| COC(=O)c1nc(O/C=N\O)cnc1C(F)F | 0.000 |
| COC(=O)c1nc(O/C=N/O)cnc1C(F)F | 0.074 |

## C10H9BrClF3 (±0.03 eV)

| isomer | ΔH relative to the lowest isomer listed (eV) |
| --- | --- |
| FC(F)(F)c1ccc(CC[C@H](Cl)Br)cc1 | 0.103 |
| FC(F)(F)[C@H](Br)CCc1ccc(Cl)cc1 | 0.036 |
| FC(F)(F)c1ccc([C@H](Br)CCCl)cc1 | 0.000 |